Acidities of C#Cc1cc(NN)c2c(Cl)c(NN)ccc2n1, calculated (gas phase, 298.15 K, from a machine-learned potential, ±3 kJ/mol)

| ion formed | atom | deprotonation enthalpy (kJ/mol) |
| --- | --- | --- |
| C#Cc1cc([N-]N)c2c(Cl)c(NN)ccc2n1 | N | 1428.4 |
| C#Cc1cc(NN)c2c(Cl)c([N-]N)ccc2n1 | N | 1445.3 |
| C#Cc1cc(N[NH-])c2c(Cl)c(NN)ccc2n1 | N | 1502.7 |
| C#Cc1cc(NN)c2c(Cl)c(N[NH-])ccc2n1 | N | 1517.1 |
| [C-]#Cc1cc(NN)c2c(Cl)c(NN)ccc2n1 | C | 1528.7 |